# Enthalpies of isomers of C5H12OSi (computed, isolated molecules, 298.15 K, ±0.007 eV)

isomer: enthalpy above the lowest of these (eV)
- C/C([SiH3])=C\CCO: 0.000
- C/C([SiH3])=C/CCO: 0.014